## Conformers of O/N=C/Oc1nnsn1 (calculated, isolated molecules, atoms numbered as in the SMILES, hydrogens last, ±0.004 eV)

{"conformer": "1", "shape": "H10-O1-N2-C3 180°; N2-C3-O4-C5 172°; C3-O4-C5-N6 177°", "delta_e_ev": 0.000}
{"conformer": "2", "shape": "H10-O1-N2-C3 179°; N2-C3-O4-C5 8°; C3-O4-C5-N6 77°", "delta_e_ev": 0.058}